# Calculated electron affinities of radicals (isolated molecules, 298.15 K, from a machine-learned potential, ±0.6 kcal/mol)

radical: anion; electron affinity (kcal/mol)
- CN(C)c1cccc(C(=O)[CH]C2CC2)c1: CN(C)c1cccc(C(=O)[CH-]C2CC2)c1; 41.8